## Computed geometry (isolated molecules, Å, at the energy minimum)

### CN[C@@H]1CCC[C@@H]([P@](C)CNN)CSC1, C10H24N3PS

Rotational constants (GHz): 0.767, 0.261, 0.230

39
CN[C@@H]1CCC[C@@H]([P@](C)CNN)CSC1
C -0.59 -1.57 -0.11
H -2.22 -1.75 -2.64
H -4.01 -0.01 -3.68
H -1.59 -1.71 -0.52
C 2.00 0.88 0.25
C 1.46 0.02 2.63
C 0.15 -0.50 -0.92
S -0.93 -1.22 1.63
H 0.32 0.69 -4.50
H -0.57 1.67 3.53
H -0.29 1.29 5.24
C -1.78 -0.84 -3.03
H -4.34 -0.20 -2.09
H 0.17 1.20 1.36
H 2.53 -0.23 2.64
N 1.17 0.48 3.99
H 1.78 1.25 4.21
H -1.90 -0.87 -4.13
H -0.36 0.45 -0.77
H 3.07 0.86 0.46
N -2.45 0.30 -2.42
H -0.06 -2.53 -0.18
H 1.57 2.05 1.98
H 1.96 -1.27 -0.02
H 2.25 -0.36 -1.45
H 1.31 -1.99 1.78
H -2.04 1.16 -2.75
P 0.04 -0.93 -2.72
C 1.24 1.09 1.56
H 0.58 -1.78 3.36
H 1.64 0.79 -3.35
C 0.56 0.68 -3.44
H 1.82 1.75 -0.39
N -3.84 0.38 -2.75
C 1.64 -0.37 -0.55
C -0.21 0.90 4.22
H 0.09 1.54 -2.96
C 0.72 -1.31 2.39
H -0.88 0.04 4.15

### CN[C@@H]1CCC[C@H]([P@@](C)CNN)CSC1, C10H24N3PS

Rotational constants (GHz): 1.133, 0.197, 0.177

39
CN[C@@H]1CCC[C@H]([P@@](C)CNN)CSC1
H 2.82 -1.67 1.74
H 2.32 1.14 0.01
H 1.29 3.17 0.89
C -0.65 2.99 0.05
C -2.14 4.94 0.18
C 0.26 -3.64 -0.22
H -2.16 6.01 -0.00
C -1.06 -0.67 -0.61
H -0.87 1.89 -1.84
H 1.61 -4.51 -1.46
H -0.57 -1.42 1.34
H -1.67 -1.56 -0.76
H -0.57 -0.47 -1.56
C -0.05 -0.93 0.51
N -0.81 4.43 -0.14
H 0.99 -6.72 -0.62
H -2.34 4.77 1.24
P 1.27 -2.09 -0.10
C -1.47 2.15 -0.96
H -0.55 4.68 -1.08
H -0.21 -3.87 0.73
S -2.27 0.65 -0.33
H -2.96 4.48 -0.39
H -2.31 2.75 -1.31
C 1.24 1.22 -0.05
C 0.58 0.36 1.04
H 1.27 3.21 -0.86
N 0.36 -5.94 -0.74
H 0.98 0.83 -1.03
C 0.85 2.70 0.01
H -1.05 2.77 1.04
C 2.13 -2.47 1.48
H -0.04 -6.00 -1.67
H -0.22 0.92 1.53
H 2.69 -3.39 1.33
N 1.13 -4.74 -0.59
H 1.30 0.12 1.83
H -0.55 -3.48 -0.96
H 1.42 -2.62 2.30

### CN[C@@H]1CCC[C@H]([P@](C)CNN)CSC1, C10H24N3PS

Rotational constants (GHz): 0.802, 0.232, 0.203

39
CN[C@@H]1CCC[C@H]([P@](C)CNN)CSC1
H 0.53 1.67 4.60
N 2.01 2.20 -4.05
H -1.70 -0.38 0.33
H -1.41 -1.86 2.05
N -0.67 -0.07 4.26
H -1.21 1.94 4.48
P -0.62 -0.57 -2.56
H 0.99 0.43 0.67
H -0.96 -2.21 -0.28
N 1.52 1.00 -3.44
H -0.34 1.83 -2.81
C 0.17 -1.84 -3.62
H -0.11 -2.84 -3.27
C -0.41 -1.64 2.43
S 0.84 -2.29 1.29
C 0.07 0.96 -3.34
H 1.93 0.97 -2.52
H -0.28 -2.26 3.32
C -1.15 0.79 2.04
H -0.11 -0.74 4.78
H -0.55 1.18 5.92
H 1.49 -0.73 -1.34
H 0.44 1.42 -0.65
H -2.17 0.72 2.43
C -0.28 -0.17 2.85
C -1.17 0.55 0.53
C -0.45 1.25 4.84
H -0.34 0.98 -4.35
H -0.81 1.81 2.23
C 0.23 0.50 -0.11
C 0.12 -2.04 -0.36
H 0.78 0.11 2.73
H 1.39 2.98 -3.84
H -0.21 -1.73 -4.64
H -1.77 1.33 0.06
H 1.98 2.06 -5.05
C 0.44 -0.70 -1.04
H 0.52 -2.86 -0.95
H 1.26 -1.74 -3.64